# Calculated reaction enthalpies from bond strengths (gas phase, 298.15 K, bond dissociation enthalpies in kJ/mol, machine-learned potential, ±3 kJ/mol)

COC(=O)C(=O)Cc1ccc(F)cc1 + Br -> O=C(Br)Cc1ccc(F)cc1 + COC=O: ΔH -3.8 kJ/mol
  broken: C-C in COC(=O)C(=O)Cc1ccc(F)cc1 338.1, Br-H in Br 364.7
  formed: C-Br in O=C(Br)Cc1ccc(F)cc1 290.7, C-H in COC=O 415.9